Computed enthalpies of isomers (isolated molecules, 298.15 K)

**C21H27FO (±0.3 kcal/mol)**

isomer,ΔH relative to the lowest isomer listed (kcal/mol)
CC[C@@H]1CCC[C@H](Cc2c(OC)cc3cc(F)ccc3c2C)C1,0.0
CC[C@@H]1CCC[C@@H](Cc2c(OC)cc3cc(F)ccc3c2C)C1,1.7

**C4H5NO4 (±0.19 kcal/mol)**

isomer,ΔH relative to the lowest isomer listed (kcal/mol)
O=C/C(CC(=O)O)=N\O,3.5
O=C/C(CC(=O)O)=N/O,0.0

**C13H26ClNS (±0.3 kcal/mol)**

isomer,ΔH relative to the lowest isomer listed (kcal/mol)
CS[C@@H]1CC[C@H](C(C)(C)CN(C)C)[C@H](Cl)C1,4.0
CS[C@@H]1CC[C@@H](C(C)(C)CN(C)C)[C@@H](Cl)C1,0.0
CS[C@@H]1CC[C@@H](C(C)(C)CN(C)C)[C@H](Cl)C1,4.4
CS[C@@H]1CC[C@H](C(C)(C)CN(C)C)[C@@H](Cl)C1,4.3

**C11H16FN5O3S (±0.3 kcal/mol)**

isomer,ΔH relative to the lowest isomer listed (kcal/mol)
N[C@@]1(C#C[C@H](CO)Oc2nnn(CCO)n2)CC[C@H](F)S1,0.0
N[C@@]1(C#C[C@H](CO)Oc2nnn(CCO)n2)CC[C@@H](F)S1,2.2
N[C@@]1(C#C[C@@H](CO)Oc2nnn(CCO)n2)CC[C@H](F)S1,1.6
N[C@@]1(C#C[C@@H](CO)Oc2nnn(CCO)n2)CC[C@@H](F)S1,2.4

**C9H7F3O (±0.2 kcal/mol)**

isomer,ΔH relative to the lowest isomer listed (kcal/mol)
O/C=C\c1ccc(C(F)(F)F)cc1,0.0
O/C=C/c1ccc(C(F)(F)F)cc1,0.2

**C11H11NO3 (±0.2 kcal/mol)**

isomer,ΔH relative to the lowest isomer listed (kcal/mol)
Cc1ccc(/C=C/[C@@H](C=O)[N+](=O)[O-])cc1,0.0
Cc1ccc(/C=C\[C@@H](C=O)[N+](=O)[O-])cc1,0.9

**C14H16N6OS2 (±0.3 kcal/mol)**

isomer,ΔH relative to the lowest isomer listed (kcal/mol)
CS[C@@H]1c2ncnnc2[C@@H](CC(=O)c2c[nH]nn2)[C@@H]2CCS[C@H]21,0.5
CS[C@@H]1c2ncnnc2[C@@H](CC(=O)c2c[nH]nn2)[C@H]2CCS[C@@H]21,2.4
CS[C@@H]1c2ncnnc2[C@@H](CC(=O)c2c[nH]nn2)[C@@H]2CCS[C@@H]21,0.9
CS[C@@H]1c2ncnnc2[C@@H](CC(=O)c2c[nH]nn2)[C@H]2CCS[C@H]21,0.0

**C14H16S (±0.7 kcal/mol)**

isomer,ΔH relative to the lowest isomer listed (kcal/mol)
c1scc2cc3c(cc12)CCCCCC3,0.0
C#C[C@@H]1CC[C@H](CSc2ccccc2)C1,39.8